Computed enthalpies of homolysis (gas phase, 298.15 K, some bonds left out, ±2 kJ/mol)

ON1CCC(c2ccccc2)C1:

bond: radicals formed, enthalpy of homolysis (kJ/mol)
- C-H: ON1CCC(c2cc[c]cc2)C1 + [H], 472.4
- C-H: ON1CCC(c2c[c]ccc2)C1 + [H], 470.1
- C-H: ON1CCC(c2[c]cccc2)C1 + [H], 468.4
- C-C: ON1C[CH]CC1 + [c]1ccccc1, 420.9
- C-H: ON1C[CH]C(c2ccccc2)C1 + [H], 409.1
- C-H: ON1[CH]CC(c2ccccc2)C1 + [H], 390.9
- C-H: ON1[CH]C(c2ccccc2)CC1 + [H], 388.2
- C-H: ON1CC[C](c2ccccc2)C1 + [H], 354.0
- O-H: [O]N1CCC(c2ccccc2)C1 + [H], 305.9
- N-O: [OH] + c1ccc(C2CC[N]C2)cc1, 250.4

SC1CCN(Cc2ccccc2)C1:

- C-H: SC1CCN(Cc2cc[c]cc2)C1 + [H], 472.0
- C-H: SC1CCN(Cc2[c]cccc2)C1 + [H], 471.4
- C-H: SC1CCN(Cc2c[c]ccc2)C1 + [H], 471.0
- C-H: SC1[CH]CN(Cc2ccccc2)C1 + [H], 402.6
- C-C: [CH2]N1CCC(S)C1 + [c]1ccccc1, 399.2
- C-H: S[C]1CCN(Cc2ccccc2)C1 + [H], 386.6
- C-H: SC1C[CH]N(Cc2ccccc2)C1 + [H], 379.7
- C-H: SC1[CH]N(Cc2ccccc2)CC1 + [H], 377.3
- S-H: [S]C1CCN(Cc2ccccc2)C1 + [H], 367.0
- C-H: SC1CCN([CH]c2ccccc2)C1 + [H], 350.5
- C-S: [SH] + [CH]1CCN(Cc2ccccc2)C1, 304.1
- C-N: SC1CC[N]C1 + [CH2]c1ccccc1, 280.3

SC1CCN(Cl)C1:

- C-H: SC1[CH]CN(Cl)C1 + [H], 406.9
- C-H: S[C]1CCN(Cl)C1 + [H], 384.9
- S-H: [S]C1CCN(Cl)C1 + [H], 366.1
- C-S: [SH] + ClN1C[CH]CC1, 301.1
- Cl-N: SC1CC[N]C1 + [Cl], 230.5

SC1CCN(S)C1:

- C-H: SC1[CH]CN(S)C1 + [H], 406.2
- C-H: S[C]1CCN(S)C1 + [H], 385.0
- C-H: SC1C[CH]N(S)C1 + [H], 384.5
- C-H: SC1[CH]N(S)CC1 + [H], 381.4
- S-H: [S]C1CCN(S)C1 + [H], 366.0
- C-S: [SH] + SN1C[CH]CC1, 301.4
- S-H: [S]N1CCC(S)C1 + [H], 287.5
- N-S: SC1CC[N]C1 + [SH], 249.0